**Bond dissociation enthalpy by substituent, computed (isolated molecules, 298.15 K, ±2 kJ/mol)**

substituent,molecule,product,bond dissociation enthalpy (kJ/mol)
carbamoyl,NC(=O)CC(=O)Nc1cccc(C(N)=O)c1,NC(=O)CC(=O)Nc1cc[c]c(C(N)=O)c1 + [H],475.0
mercapto,NC(=O)CC(=O)Nc1cccc(S)c1,NC(=O)CC(=O)Nc1cc[c]c(S)c1 + [H],476.4
acetamido,CC(=O)Nc1cccc(NC(=O)CC(N)=O)c1,CC(=O)Nc1[c]ccc(NC(=O)CC(N)=O)c1 + [H],477.1
acetoxy,CC(=O)Oc1cccc(NC(=O)CC(N)=O)c1,CC(=O)Oc1[c]ccc(NC(=O)CC(N)=O)c1 + [H],478.0
carboxy,NC(=O)CC(=O)Nc1cccc(C(=O)O)c1,NC(=O)CC(=O)Nc1cc[c]c(C(=O)O)c1 + [H],479.1